Computed conformers (gas phase, atoms numbered as in the SMILES, hydrogens last, from a machine-learned potential, ±0.1 kcal/mol)

NN[C@H](C[C@H]1CCC[C@](C=O)(CO)C1)C[C@@]12CCS[C@H]1[C@H](F)CC2:

{"conformer": "1", "shape": "H25-N1-N2-C3 89°; N1-N2-C3-C4 -64°; N2-C3-C4-C5 179°; C3-C4-C5-C6 -179°; C8-C9-C10-O11 103°; C4 on C5 equatorial; C10 on C9 equatorial; C12 on C9 axial", "delta_e_kcal_per_mol": 0.00}
{"conformer": "2", "shape": "H25-N1-N2-C3 30°; N1-N2-C3-C4 -159°; N2-C3-C4-C5 -51°; C3-C4-C5-C6 146°; C8-C9-C10-O11 -126°; hydrogen bond O13-H···O11 2.11 Å", "delta_e_kcal_per_mol": 4.56}
{"conformer": "3", "shape": "H25-N1-N2-C3 -88°; N1-N2-C3-C4 59°; N2-C3-C4-C5 173°; C3-C4-C5-C6 -175°; C8-C9-C10-O11 17°", "delta_e_kcal_per_mol": 5.72}
{"conformer": "4", "shape": "H25-N1-N2-C3 -90°; N1-N2-C3-C4 67°; N2-C3-C4-C5 64°; C3-C4-C5-C6 158°; C8-C9-C10-O11 -1°; C4 on C5 equatorial; C10 on C9 equatorial; C12 on C9 axial", "delta_e_kcal_per_mol": 6.04}
{"conformer": "5", "shape": "H25-N1-N2-C3 85°; N1-N2-C3-C4 -166°; N2-C3-C4-C5 76°; C3-C4-C5-C6 167°; C8-C9-C10-O11 8°", "delta_e_kcal_per_mol": 7.91}

NN[C@H](C[C@H]1CCC[C@@](C=O)(CO)C1)C[C@@]12CCS[C@H]1[C@H](F)CC2:

{"conformer": "1", "shape": "H25-N1-N2-C3 -32°; N1-N2-C3-C4 57°; N2-C3-C4-C5 174°; C3-C4-C5-C6 -180°; C8-C9-C10-O11 -136°; C4 on C5 equatorial; C10 on C9 axial; C12 on C9 equatorial", "delta_e_kcal_per_mol": 0.00}
{"conformer": "2", "shape": "H25-N1-N2-C3 86°; N1-N2-C3-C4 -170°; N2-C3-C4-C5 60°; C3-C4-C5-C6 64°; C8-C9-C10-O11 47°; C4 on C5 equatorial; C10 on C9 axial; C12 on C9 equatorial; hydrogen bond O13-H···O11 2.16 Å", "delta_e_kcal_per_mol": 0.31}
{"conformer": "3", "shape": "H25-N1-N2-C3 -159°; N1-N2-C3-C4 -146°; N2-C3-C4-C5 -178°; C3-C4-C5-C6 180°; C8-C9-C10-O11 -141°; C4 on C5 equatorial; C10 on C9 axial; C12 on C9 equatorial", "delta_e_kcal_per_mol": 0.97}
{"conformer": "4", "shape": "H25-N1-N2-C3 -148°; N1-N2-C3-C4 65°; N2-C3-C4-C5 49°; C3-C4-C5-C6 61°; C8-C9-C10-O11 -140°; C4 on C5 equatorial; C10 on C9 axial; C12 on C9 equatorial", "delta_e_kcal_per_mol": 1.12}
{"conformer": "5", "shape": "H25-N1-N2-C3 -33°; N1-N2-C3-C4 -169°; N2-C3-C4-C5 55°; C3-C4-C5-C6 138°; C8-C9-C10-O11 40°; C4 on C5 equatorial; C10 on C9 axial; C12 on C9 equatorial", "delta_e_kcal_per_mol": 2.76}

NN[C@H](C[C@H]1CCC[C@@](C=O)(CO)C1)C[C@@]12CCS[C@H]1[C@@H](F)CC2:

{"conformer": "1", "shape": "H25-N1-N2-C3 157°; N1-N2-C3-C4 55°; N2-C3-C4-C5 51°; C3-C4-C5-C6 66°; C8-C9-C10-O11 -132°; C4 on C5 equatorial; C10 on C9 axial; C12 on C9 equatorial", "delta_e_kcal_per_mol": 0.00}
{"conformer": "2", "shape": "H25-N1-N2-C3 150°; N1-N2-C3-C4 -174°; N2-C3-C4-C5 68°; C3-C4-C5-C6 71°; C8-C9-C10-O11 4°; C4 on C5 equatorial; C10 on C9 axial; C12 on C9 equatorial", "delta_e_kcal_per_mol": 0.16}
{"conformer": "3", "shape": "H25-N1-N2-C3 -87°; N1-N2-C3-C4 -58°; N2-C3-C4-C5 -62°; C3-C4-C5-C6 94°; C8-C9-C10-O11 121°; C4 on C5 axial; C10 on C9 equatorial; C12 on C9 axial; hydrogen bond O13-H···O11 2.12 Å", "delta_e_kcal_per_mol": 0.95}
{"conformer": "4", "shape": "H25-N1-N2-C3 32°; N1-N2-C3-C4 -68°; N2-C3-C4-C5 172°; C3-C4-C5-C6 -36°; C8-C9-C10-O11 -136°; C4 on C5 equatorial; C10 on C9 axial; C12 on C9 equatorial", "delta_e_kcal_per_mol": 3.29}
{"conformer": "5", "shape": "H25-N1-N2-C3 85°; N1-N2-C3-C4 -70°; N2-C3-C4-C5 -40°; C3-C4-C5-C6 165°; C8-C9-C10-O11 121°; hydrogen bond O13-H···O11 2.22 Å", "delta_e_kcal_per_mol": 4.60}

NN[C@H](CCCc1cccc(NO)c1)c1nc[nH]n1:

{"conformer": "1", "shape": "H20-N1-N2-C3 155°; N1-N2-C3-C4 179°; N2-C3-C4-C5 -179°; C3-C4-C5-C6 -61°; C4-C5-C6-C7 179°", "delta_e_kcal_per_mol": 0.00}
{"conformer": "2", "shape": "H20-N1-N2-C3 -33°; N1-N2-C3-C4 -170°; N2-C3-C4-C5 59°; C3-C4-C5-C6 67°; C4-C5-C6-C7 -74°", "delta_e_kcal_per_mol": 0.44}
{"conformer": "3", "shape": "H20-N1-N2-C3 -37°; N1-N2-C3-C4 -177°; N2-C3-C4-C5 -179°; C3-C4-C5-C6 -57°; C4-C5-C6-C7 -53°", "delta_e_kcal_per_mol": 0.90}
{"conformer": "4", "shape": "H20-N1-N2-C3 -39°; N1-N2-C3-C4 -177°; N2-C3-C4-C5 68°; C3-C4-C5-C6 -171°; C4-C5-C6-C7 63°", "delta_e_kcal_per_mol": 0.98}
{"conformer": "5", "shape": "H20-N1-N2-C3 -36°; N1-N2-C3-C4 179°; N2-C3-C4-C5 -177°; C3-C4-C5-C6 -61°; C4-C5-C6-C7 -60°", "delta_e_kcal_per_mol": 1.14}